Bonds broken and formed (computed, gas phase, 298.15 K, bond dissociation enthalpies in kJ/mol, ±2 kJ/mol):

COCCC(C)C(F)(F)F + Br (hydrogen bromide) -> COCBr + CC(C)C(F)(F)F; broken C-C in COCCC(C)C(F)(F)F 366.9, Br-H in Br (hydrogen bromide) 364.7; formed C-Br in COCBr 290.0, C-H in CC(C)C(F)(F)F 430.7; ΔH 731.6 - 720.7 = 10.9 kJ/mol

CC(C)CC(C)(C)C + C (methane) -> CCC(C)C + CC(C)C (isobutane); broken C-C in CC(C)CC(C)(C)C 350.0, C-H in C (methane) 438.0; formed C-C in CCC(C)C 373.1, C-H in CC(C)C (isobutane) 404.9; ΔH 788.0 - 778.0 = 10.0 kJ/mol